Enthalpies of isomers of C17H29FN2O2, calculated (isolated molecules, 298.15 K, ±0.9 kcal/mol)

isomer: ΔH relative to the lowest isomer listed (kcal/mol)
- C[C@H]([C@H]1CC[C@H]2CNCC[C@@H]2C1)[C@@]1(CF)CCCN1C(=O)O: 0.0
- C[C@H](O[C@H]1C[C@H](F)C[C@H](C(C)(C)C)C1)c1[nH]ncc1CCO: 29.4